Calculated positions (Å) and forces (eV/Å, ±0.009), distorted molecules. Atoms in the order of the SMILES, hydrogens last

# FC(F)(F)O/C=C\OCS

Energy above the relaxed shape: 0.99 eV

{"atoms": ["F", "C", "F", "F", "O", "C", "C", "O", "C", "S", "H", "H", "H", "H", "H"],
 "positions": [[0.0, 3.66, -0.57], [0.05, 2.54, -1.44], [0.72, 2.8, -2.46], [-1.29, 2.54, -1.89], [0.3, 1.44, -0.92], [-0.43, 0.99, 0.27], [-0.28, -0.26, 0.71], [0.62, -1.09, 0.14], [0.85, -2.29, 0.97], [-0.6, -3.35, 1.12], [-1.05, 1.72, 0.69], [-0.83, -0.49, 1.56], [1.58, -2.8, 0.45], [1.16, -1.87, 1.89], [-0.68, -3.7, -0.16]],
 "forces": [[0.96, -1.61, -0.88], [-6.23, 3.67, 1.15], [2.8, 0.88, -2.31], [0.53, 0.01, 0.29], [1.2, -4.05, 3.5], [1.36, -0.3, -2.03], [1.33, 1.95, -1.88], [-0.5, -1.08, 0.56], [-2.06, 1.89, -0.98], [0.11, 0.29, 0.74], [-0.85, 0.82, 0.48], [-0.74, -0.92, 1.34], [1.7, -0.97, -0.74], [0.23, -0.56, 1.08], [0.15, -0.01, -0.33]]}

# O=CC[C@@H](Br)c1ccncc1

Energy above the relaxed shape: 5.18 eV

{"atoms": ["O", "C", "C", "C", "Br", "C", "C", "C", "N", "C", "C", "H", "H", "H", "H", "H", "H", "H", "H"],
 "positions": [[-0.15, 0.83, -2.62], [0.89, 0.19, -2.31], [0.89, -1.05, -1.62], [-0.26, -1.17, -0.69], [-0.26, -2.98, 0.03], [-0.4, -0.2, 0.56], [-1.42, 0.75, 0.63], [-1.5, 1.67, 1.48], [-0.48, 1.8, 2.52], [0.43, 0.89, 2.36], [0.49, -0.08, 1.38], [1.53, 0.36, -2.8], [1.89, -0.91, -0.99], [0.98, -1.94, -2.17], [-1.17, -1.29, -1.28], [-2.04, 0.74, -0.34], [-2.23, 2.58, 1.42], [1.11, 0.76, 3.13], [1.2, -0.87, 1.51]],
 "forces": [[1.72, -0.88, 1.71], [-18.56, -2.11, 6.59], [2.43, 1.11, 4.74], [-1.94, -0.58, 1.76], [0.26, -0.67, 0.41], [-6.01, -1.28, -8.85], [-2.19, -4.24, -8.14], [0.6, 7.21, 5.85], [-2.21, -0.21, -1.92], [-0.57, 0.38, 1.08], [7.23, -0.99, 6.46], [16.65, 4.65, -11.15], [-1.61, -0.96, -0.85], [0.34, -0.94, -1.26], [-0.05, 0.95, 0.2], [0.25, 0.27, 1.86], [1.21, -2.03, 0.29], [1.42, 0.43, 1.33], [1.02, -0.12, -0.1]]}